Conformers (calculated, gas phase, atoms numbered as in the SMILES, hydrogens last, machine-learned potential, ±0.1 kcal/mol):

CO[C@H]1CC[C@H](Cl)C1

conformer	shape	ΔE (kcal/mol)
1	C1-O2-C3-C4 78°	0.00
2	C1-O2-C3-C4 79°	0.61
3	C1-O2-C3-C4 -53°	2.93
4	C1-O2-C3-C4 -68°	3.34

CO[C@H]1CC[C@@H](Cl)C1

conformer	shape	ΔE (kcal/mol)
1	C1-O2-C3-C4 174°	0.00
2	C1-O2-C3-C4 79°	0.14
3	C1-O2-C3-C4 69°	0.41
4	C1-O2-C3-C4 -56°	2.03
5	C1-O2-C3-C4 -53°	2.50

O=C(CCO)OC(=O)Cc1ccc(F)cc1

conformer	shape	ΔE (kcal/mol)
1	O1-C2-C3-C4 -4°; C2-C3-C4-O5 64°; C3-C4-O5-H21 -67°; O1-C2-O6-C7 20°; C2-O6-C7-O8 -140°; hydrogen bond O5-H···O1 2.23 Å	0.00
2	O1-C2-C3-C4 -6°; C2-C3-C4-O5 64°; C3-C4-O5-H21 -67°; O1-C2-O6-C7 -21°; C2-O6-C7-O8 -40°; hydrogen bond O5-H···O1 2.22 Å	0.96
3	O1-C2-C3-C4 3°; C2-C3-C4-O5 -63°; C3-C4-O5-H21 69°; O1-C2-O6-C7 -23°; C2-O6-C7-O8 -38°; hydrogen bond O5-H···O1 2.22 Å	1.80
4	O1-C2-C3-C4 8°; C2-C3-C4-O5 61°; C3-C4-O5-H21 -73°; O1-C2-O6-C7 138°; C2-O6-C7-O8 -9°; hydrogen bond O5-H···O1 2.29 Å	2.22
5	O1-C2-C3-C4 -3°; C2-C3-C4-O5 178°; C3-C4-O5-H21 69°; O1-C2-O6-C7 24°; C2-O6-C7-O8 -142°	2.62

COc1c(F)ncc(C(C)C)c1F

conformer	shape	ΔE (kcal/mol)
1	C1-O2-C3-C4 -46°; C7-C8-C9-C10 117°	0.00
2	C1-O2-C3-C4 -45°; C7-C8-C9-C10 -59°	0.41
3	C1-O2-C3-C4 138°; C7-C8-C9-C10 102°	0.43
4	C1-O2-C3-C4 -135°; C7-C8-C9-C10 -117°	0.48
5	C1-O2-C3-C4 -136°; C7-C8-C9-C10 -70°	0.86

C[C@@H]1CC[C@@H](C(N)=O)CC1

conformer	shape	ΔE (kcal/mol)
1	C4-C5-C6-N7 -119°; C5-C6-N7-H20 -4°; C1 on C2 equatorial; C6 on C5 equatorial	0.00
2	C4-C5-C6-N7 61°; C5-C6-N7-H20 179°; C1 on C2 equatorial; C6 on C5 equatorial	1.33
3	C4-C5-C6-N7 -50°; C5-C6-N7-H20 -11°; C1 on C2 axial; C6 on C5 axial	2.97
4	C4-C5-C6-N7 -162°; C5-C6-N7-H20 -5°	6.32
5	C4-C5-C6-N7 -52°; C5-C6-N7-H20 -170°	7.31

C=C/C=C(/C(=O)CCl)[C@H]1CO1

conformer	shape	ΔE (kcal/mol)
1	C1-C2-C3-C4 179°; C3-C4-C5-O6 -16°; C4-C5-C7-Cl8 -61°; C3-C4-C9-C10 64°	0.00
2	C1-C2-C3-C4 -178°; C3-C4-C5-O6 179°; C4-C5-C7-Cl8 -73°; C3-C4-C9-C10 -95°	0.44
3	C1-C2-C3-C4 -178°; C3-C4-C5-O6 -177°; C4-C5-C7-Cl8 179°; C3-C4-C9-C10 -96°	1.32
4	C1-C2-C3-C4 -177°; C3-C4-C5-O6 10°; C4-C5-C7-Cl8 64°; C3-C4-C9-C10 -109°	1.47
5	C1-C2-C3-C4 180°; C3-C4-C5-O6 -9°; C4-C5-C7-Cl8 -173°; C3-C4-C9-C10 60°	1.61